Reaction energies (computed, isolated molecules, 298.15 K, ±3 kJ/mol)

reaction	reaction enthalpy (kJ/mol)
O=Cc1nc(Cc2ccccc2)c[nH]1 + methylamine, CN → CN=Cc1nc(Cc2ccccc2)c[nH]1 + water, O	2.1
CO[SiH2]c1ccc(C)cc1 + chlorine, ClCl → CO[SiH2]c1ccc(C)cc1Cl + hydrogen chloride, Cl	-128.3
O=CC1CCN(Cc2ccccc2)CC1 + chlorine, ClCl → O=CC1CCN(Cc2ccc(Cl)cc2)CC1 + hydrogen chloride, Cl	-123.0
Clc1cnc(C2CC2)cn1 + nitric acid, O[N+](=O)[O-] → O=[N+]([O-])c1nc(Cl)cnc1C1CC1 + water, O	-98.8
CS(=O)(=O)C(F)Cl + chlorine, ClCl → CS(=O)(=O)C(F)(Cl)Cl + hydrogen chloride, Cl	-101.5
NC(=O)c1cscc1S + nitric acid, O[N+](=O)[O-] → NC(=O)c1csc([N+](=O)[O-])c1S + water, O	-104.4
Cc1cccc(Cl)c1C=O + chlorine, ClCl → Cc1cc(Cl)cc(Cl)c1C=O + hydrogen chloride, Cl	-120.3
O=C(O)C1=CC(CO)C1 + water, O → O=C(O)C1CC(CO)C1O	-67.3